**Isomers of C10H9ClO3 (calculated, isolated molecules, 298.15 K, ±0.2 kcal/mol)**

isomer: enthalpy above the lowest of these (kcal/mol)
O=C1OC[C@H](O)[C@H]1c1ccc(Cl)cc1: 0.8
O=C1OC[C@H](O)[C@@H]1c1ccc(Cl)cc1: 0.0